Relaxed molecules: computed positions (Å); atoms in the order of the SMILES, hydrogens last

**C[Si](C)(C)[C@H](O)CCc1ccccc1**

Bonds of each atom but hydrogen, with their lengths:
C1: Si2 1.871, H15 1.092, H16 1.091, H17 1.092
Si2: C1 1.871, C3 1.867, C4 1.864, C5 1.894
C3: Si2 1.867, H18 1.091, H19 1.091, H20 1.092
C4: Si2 1.864, H21 1.091, H22 1.090, H23 1.091
C5: Si2 1.894, O6 1.435, C7 1.530, H24 1.101
O6: C5 1.435, H25 0.962
C7: C5 1.530, C8 1.536, H26 1.095, H27 1.092
C8: C7 1.536, C9 1.504, H28 1.092, H29 1.093
C9: C8 1.504, C10 1.398, C14 1.395
C10: C9 1.398, C11 1.389, H30 1.082
C11: C10 1.389, C12 1.393, H31 1.081
C12: C11 1.393, C13 1.388, H32 1.081
C13: C12 1.388, C14 1.393, H33 1.081
C14: C9 1.395, C13 1.393, H34 1.084

Aromatic bonds: C9:C10, C9:C14, C10:C11, C11:C12, C12:C13, C13:C14

C5 [C@H]: H24, O6, C7 anticlockwise seen from Si2

Positions:
C1 -3.370 0.587 1.499
Si2 -1.635 1.286 1.443
C3 -1.625 2.920 0.539
C4 -0.964 1.486 3.170
C5 -0.523 0.071 0.508
O6 0.810 0.573 0.683
C7 -0.899 -0.079 -0.967
C8 -0.368 -1.356 -1.636
C9 1.129 -1.487 -1.581
C10 1.941 -0.713 -2.415
C11 3.325 -0.786 -2.330
C12 3.925 -1.639 -1.406
C13 3.131 -2.420 -0.577
C14 1.743 -2.344 -0.668
H15 -3.385 -0.391 1.985
H16 -3.797 0.473 0.502
H17 -4.032 1.245 2.065
H18 -0.604 3.291 0.443
H19 -2.047 2.824 -0.462
H20 -2.209 3.670 1.076
H21 -1.557 2.195 3.750
H22 -0.962 0.535 3.703
H23 0.064 1.848 3.130
H24 -0.611 -0.913 0.994
H25 1.425 -0.042 0.273
H26 -1.989 -0.081 -1.067
H27 -0.532 0.802 -1.498
H28 -0.696 -1.373 -2.677
H29 -0.820 -2.221 -1.145
H30 1.481 -0.043 -3.130
H31 3.937 -0.179 -2.982
H32 5.002 -1.695 -1.338
H33 3.587 -3.088 0.140
H34 1.127 -2.957 -0.020

**C=CO[C@H](/C=C/NC(C)=O)Oc1ccccc1**

Bonds of each atom but hydrogen, with their lengths:
C1: C2 1.327, H18 1.079, H19 1.078
C2: C1 1.327, O3 1.371, H20 1.080
O3: C2 1.371, C4 1.409
C4: O3 1.409, C5 1.497, O11 1.408, H21 1.093
C5: C4 1.497, C6 1.334, H22 1.084
C6: C5 1.334, N7 1.389, H23 1.081
N7: C6 1.389, C8 1.375, H24 1.004
C8: N7 1.375, C9 1.508, O10 1.213
C9: C8 1.508, H25 1.089, H26 1.089, H27 1.085
O10: C8 1.213
O11: C4 1.408, C12 1.374
C12: O11 1.374, C13 1.392, C17 1.393
C13: C12 1.392, C14 1.393, H28 1.078
C14: C13 1.393, C15 1.388, H29 1.081
C15: C14 1.388, C16 1.392, H30 1.080
C16: C15 1.392, C17 1.387, H31 1.081
C17: C12 1.393, C16 1.387, H32 1.080

Double bonds: C1=C2, C5=C6, C8=O10
Aromatic bonds: C12:C13, C12:C17, C13:C14, C14:C15, C15:C16, C16:C17

C4 [C@H]: H21, C5, O11 anticlockwise seen from O3
C5=C6 E: C4 and N7 on opposite sides

Positions:
C1 2.192 -0.307 -2.275
C2 1.140 -0.322 -1.466
O3 0.812 0.781 -0.720
C4 -0.231 0.604 0.210
C5 0.134 -0.308 1.339
C6 1.396 -0.638 1.618
N7 1.762 -1.448 2.685
C8 3.071 -1.780 2.943
C9 3.270 -2.711 4.113
O10 3.989 -1.373 2.263
O11 -1.395 0.068 -0.374
C12 -2.132 0.885 -1.197
C13 -1.686 2.105 -1.696
C14 -2.533 2.847 -2.516
C15 -3.797 2.381 -2.849
C16 -4.224 1.153 -2.352
C17 -3.397 0.405 -1.527
H18 2.831 0.559 -2.354
H19 2.413 -1.181 -2.866
H20 0.479 -1.170 -1.363
H21 -0.442 1.616 0.564
H22 -0.693 -0.656 1.947
H23 2.234 -0.299 1.026
H24 1.045 -1.811 3.287
H25 2.452 -2.666 4.830
H26 3.351 -3.730 3.737
H27 4.203 -2.453 4.604
H28 -0.691 2.461 -1.483
H29 -2.187 3.794 -2.906
H30 -4.441 2.964 -3.491
H31 -5.205 0.776 -2.603
H32 -3.713 -0.547 -1.126

**CSNC(=S)Nc1ccc(C)cc1**

Bonds of each atom but hydrogen, with their lengths:
C1: S2 1.805, H14 1.090, H15 1.087, H16 1.086
S2: C1 1.805, N3 1.677
N3: S2 1.677, C4 1.386, H17 1.007
C4: N3 1.386, S5 1.657, N6 1.345
S5: C4 1.657
N6: C4 1.345, C7 1.409, H18 1.013
C7: N6 1.409, C8 1.393, C13 1.395
C8: C7 1.393, C9 1.391, H19 1.077
C9: C8 1.391, C10 1.392, H20 1.082
C10: C9 1.392, C11 1.502, C12 1.394
C11: C10 1.502, H21 1.090, H22 1.089, H23 1.088
C12: C10 1.394, C13 1.386, H24 1.083
C13: C7 1.395, C12 1.386, H25 1.082

Double bond: C4=S5
Aromatic bonds: C7:C8, C7:C13, C8:C9, C9:C10, C10:C12, C12:C13

Positions:
C1 4.073 1.610 -0.161
S2 2.912 2.837 0.475
N3 2.281 2.058 1.819
C4 1.276 1.103 1.828
S5 0.938 0.346 3.263
N6 0.694 0.934 0.627
C7 -0.361 0.101 0.203
C8 -0.823 -1.013 0.900
C9 -1.850 -1.777 0.355
C10 -2.433 -1.471 -0.872
C11 -3.518 -2.332 -1.453
C12 -1.955 -0.353 -1.554
C13 -0.934 0.423 -1.028
H14 4.501 2.040 -1.066
H15 3.555 0.686 -0.407
H16 4.862 1.423 0.561
H17 2.732 2.169 2.713
H18 1.018 1.588 -0.076
H19 -0.395 -1.270 1.854
H20 -2.202 -2.637 0.909
H21 -3.095 -3.172 -2.004
H22 -4.156 -2.739 -0.670
H23 -4.143 -1.766 -2.140
H24 -2.388 -0.080 -2.508
H25 -0.582 1.291 -1.570